# Calculated reaction enthalpies from bond strengths (gas phase, 298.15 K, bond dissociation enthalpies in kJ/mol, from a machine-learned potential, ±1.9 kJ/mol)

Fc1cccc(F)n1 + hydrogen ([H][H]) → hydrogen fluoride (F) + 2-fluoropyridine (Fc1ccccn1); broken F-C in Fc1cccc(F)n1 530.3, H-H in hydrogen ([H][H]) 435.4; formed F-H in hydrogen fluoride (F) 570.3, C-H in 2-fluoropyridine (Fc1ccccn1) 455.0; ΔH 965.7 - 1025.3 = -59.6 kJ/mol

C=CC(Br)N=C=O + ammonia (N) → C=CC(N)N=C=O + hydrogen bromide (Br); broken C-Br in C=CC(Br)N=C=O 209.4, N-H in ammonia (N) 448.6; formed C-N in C=CC(N)N=C=O 294.2, Br-H in hydrogen bromide (Br) 364.7; ΔH 658.0 - 658.9 = -0.9 kJ/mol

NCc1cnc(O)cn1 + hydrogen chloride (Cl) → Oc1cnc(Cl)cn1 + methylamine (CN); broken C-C in NCc1cnc(O)cn1 392.7, Cl-H in hydrogen chloride (Cl) 431.1; formed C-Cl in Oc1cnc(Cl)cn1 390.5, C-H in methylamine (CN) 387.8; ΔH 823.8 - 778.3 = 45.5 kJ/mol